## Enthalpies of isomers of C11H19NS2 (calculated, gas phase, 298.15 K, from a machine-learned potential, ±0.2 kcal/mol)

isomer: enthalpy above the lowest of these (kcal/mol)
- CC[C@@]12CNCS[C@H]1[C@@H]1CSCC[C@@H]12: 10.2
- CC[C@@]12CNCS[C@@H]1[C@@H]1CSCC[C@H]12: 8.4
- CC[C@@]12CNCS[C@@H]1[C@H]1CSCC[C@@H]12: 2.2
- CC[C@@]12CNCS[C@@H]1[C@H]1CSCC[C@H]12: 0.0